Enthalpies of isomers, calculated (isolated molecules, 298.15 K)

**C16H27N3O2S (±0.3 kcal/mol)**

isomer: relative enthalpy (kcal/mol)
CN(C)c1nsnc1C[C@@H](CO)[C@@H](O)[C@@]12CCCC[C@@H]1CC2: 0.0
CN(C)c1nsnc1C[C@@H](CO)[C@@H](O)[C@]12CCCC[C@H]1CC2: 0.9
CN(C)c1nsnc1C[C@@H](CO)[C@@H](O)[C@@]12CCCC[C@H]1CC2: 12.0
CN(C)c1nsnc1C[C@@H](CO)[C@@H](O)[C@]12CCCC[C@@H]1CC2: 14.0

**C9H17NO2 (±0.5 kcal/mol)**

C=CCNC(=O)OCC(C)(C)C: 0.0
C=CCOC(=O)NCC(C)(C)C: 0.1
CC(C)CNC(=O)OCC1CC1: 7.4
CC(C)COC(=O)NCC1CC1: 7.6

**C9H12O4 (±0.2 kcal/mol)**

C=CCC(=O)/C=C/[C@@H](O)CC(=O)O: 0.0
C=CCC(=O)/C=C\[C@@H](O)CC(=O)O: 0.8

**C7H18NPSi (±0.2 kcal/mol)**

CP(C)[C@@H]1N[C@H]1[Si](C)(C)C: 0.0
CP(C)[C@@H]1N[C@@H]1[Si](C)(C)C: 1.7

**C7H11NO (±0.19 kcal/mol)**

C=C(/C=C/C(N)=O)CC: 0.0
C=C(/C=C\C(N)=O)CC: 5.9

**C5H8O (±0.3 kcal/mol)**

C=C(C)/C=C/O: 0.0
C=CC/C=C\O: 6.4
C=CCOC=C: 16.2
C/C=C/[C@@H]1CO1: 18.9

**C6H11BO4S (±0.2 kcal/mol)**

C=C(CO/C=C\[S@@](C)=O)B(O)O: 0.0
C=C(CO/C=C/[S@@](C)=O)B(O)O: 1.2

**C12H15N (±0.6 kcal/mol)**

C=C(/C=C/CN)c1ccc(C)cc1: 0.0
C=CCC[C@@H](C=C)c1ccncc1: 9.1
C=C(C)[C@@H]1N[C@H]1c1ccc(C)cc1: 9.1
C=C(C)[C@@H]1N[C@@H]1Cc1ccccc1: 11.6
C=CC[C@@H]1N[C@H]1c1ccc(C)cc1: 12.7
Cc1ccc([C@@H]2N[C@H]2C2CC2)cc1: 19.0
c1ccc(N2C[C@@H]2C2CCC2)cc1: 22.1
C=C[C@@H](CC#N)C[C@@H](C#CC)C=C: 46.6